**Computed conformers (gas phase, atoms numbered as in the SMILES, hydrogens last, ±0.4 kJ/mol)**

**CCCOC(=S)C[SiH3]**

conformer: shape | relative energy (kJ/mol)
1: C1-C2-C3-O4 -65°; C2-C3-O4-C5 175°; C3-O4-C5-S6 1°; O4-C5-C7-Si8 84° | 0.0
2: C1-C2-C3-O4 65°; C2-C3-O4-C5 -179°; C3-O4-C5-S6 1°; O4-C5-C7-Si8 91° | 0.4
3: C1-C2-C3-O4 180°; C2-C3-O4-C5 177°; C3-O4-C5-S6 0°; O4-C5-C7-Si8 87° | 1.1
4: C1-C2-C3-O4 179°; C2-C3-O4-C5 86°; C3-O4-C5-S6 3°; O4-C5-C7-Si8 91° | 1.8
5: C1-C2-C3-O4 60°; C2-C3-O4-C5 86°; C3-O4-C5-S6 1°; O4-C5-C7-Si8 89° | 1.8

**CC(=O)Nc1c(C(=O)O)nnn1CO**

1: C1-C2-N4-C5 167°; C2-N4-C5-C6 -144°; C5-C6-C7-O8 -2°; C6-C7-O9-H19 0°; N11-N12-C13-O14 90°; hydrogen bond N4-H···O8 2.10 Å; hydrogen bond O9-H···N10 2.23 Å; hydrogen bond O14-H···O3 1.90 Å | 0.0
2: C1-C2-N4-C5 167°; C2-N4-C5-C6 -141°; C5-C6-C7-O8 -4°; C6-C7-O9-H19 179°; N11-N12-C13-O14 89°; hydrogen bond N4-H···O8 2.05 Å; hydrogen bond O14-H···O3 1.90 Å | 6.3
3: C1-C2-N4-C5 167°; C2-N4-C5-C6 -138°; C5-C6-C7-O8 -5°; C6-C7-O9-H19 179°; N11-N12-C13-O14 -86°; hydrogen bond N4-H···O8 2.09 Å | 19.8
4: C1-C2-N4-C5 166°; C2-N4-C5-C6 -132°; C5-C6-C7-O8 175°; C6-C7-O9-H19 -180°; N11-N12-C13-O14 85°; hydrogen bond O14-H···O3 1.90 Å | 21.7
5: C1-C2-N4-C5 -167°; C2-N4-C5-C6 142°; C5-C6-C7-O8 4°; C6-C7-O9-H19 -180°; N11-N12-C13-O14 -71°; hydrogen bond N4-H···O8 2.04 Å | 27.6

**C=CCC[C@@H](O)[C@@H](O)SC**

1: C1-C2-C3-C4 118°; C2-C3-C4-C5 177°; C3-C4-C5-O6 61°; C4-C5-O6-H19 165°; C4-C5-C7-O8 62° | 0.0
2: C1-C2-C3-C4 7°; C2-C3-C4-C5 74°; C3-C4-C5-O6 68°; C4-C5-O6-H19 167°; C4-C5-C7-O8 63° | 1.7
3: C1-C2-C3-C4 -129°; C2-C3-C4-C5 76°; C3-C4-C5-O6 168°; C4-C5-O6-H19 64°; C4-C5-C7-O8 -178°; hydrogen bond O8-H···O6 2.16 Å | 2.0
4: C1-C2-C3-C4 125°; C2-C3-C4-C5 -56°; C3-C4-C5-O6 179°; C4-C5-O6-H19 175°; C4-C5-C7-O8 -175° | 2.6
5: C1-C2-C3-C4 118°; C2-C3-C4-C5 178°; C3-C4-C5-O6 63°; C4-C5-O6-H19 174°; C4-C5-C7-O8 -176°; hydrogen bond O6-H···O8 2.21 Å | 3.4

**C=CCC[C@@H](O)[C@H](O)SC**

1: C1-C2-C3-C4 10°; C2-C3-C4-C5 72°; C3-C4-C5-O6 64°; C4-C5-O6-H19 -173°; C4-C5-C7-O8 -67°; hydrogen bond O8-H···O6 2.19 Å | 0.0
2: C1-C2-C3-C4 119°; C2-C3-C4-C5 -69°; C3-C4-C5-O6 70°; C4-C5-O6-H19 -52°; C4-C5-C7-O8 -66° | 1.1
3: C1-C2-C3-C4 -129°; C2-C3-C4-C5 72°; C3-C4-C5-O6 162°; C4-C5-O6-H19 -178°; C4-C5-C7-O8 -65°; hydrogen bond O8-H···O6 2.20 Å | 1.4
4: C1-C2-C3-C4 14°; C2-C3-C4-C5 75°; C3-C4-C5-O6 70°; C4-C5-O6-H19 169°; C4-C5-C7-O8 -167°; hydrogen bond O6-H···O8 2.13 Å | 1.6
5: C1-C2-C3-C4 -117°; C2-C3-C4-C5 -178°; C3-C4-C5-O6 59°; C4-C5-O6-H19 77°; C4-C5-C7-O8 -75°; hydrogen bond O6-H···O8 2.14 Å | 5.9

**CN(C)c1cccc2ccc(O)cc12**

1: C1-N2-C4-C5 22°; C10-C11-O12-H26 -180° | 0.0
2: C1-N2-C4-C5 107°; C10-C11-O12-H26 2° | 3.2
3: C1-N2-C4-C5 111°; C10-C11-O12-H26 -179° | 19.9

**COC(=O)[C@@]1(C(=O)c2ncon2)CCN(C(C)(C)C)[C@@H](C)C1**

1: C1-O2-C3-O4 2°; O2-C3-C5-C6 43°; C3-C5-C6-O7 -128°; C5-C6-C8-N9 -16°; C14-N15-C16-C17 -73°; C3 on C5 axial; C6 on C5 equatorial; C16 on N15 equatorial; C21 on C20 axial | 0.0
2: C1-O2-C3-O4 -1°; O2-C3-C5-C6 -42°; C3-C5-C6-O7 125°; C5-C6-C8-N9 -176°; C14-N15-C16-C17 165° | 6.1
3: C1-O2-C3-O4 -2°; O2-C3-C5-C6 -38°; C3-C5-C6-O7 124°; C5-C6-C8-N9 14°; C14-N15-C16-C17 47° | 6.9
4: C1-O2-C3-O4 0°; O2-C3-C5-C6 69°; C3-C5-C6-O7 111°; C5-C6-C8-N9 126°; C14-N15-C16-C17 48°; C3 on C5 axial; C6 on C5 equatorial; C16 on N15 equatorial; C21 on C20 axial | 7.9
5: C1-O2-C3-O4 1°; O2-C3-C5-C6 153°; C3-C5-C6-O7 121°; C5-C6-C8-N9 177°; C14-N15-C16-C17 155°; C3 on C5 equatorial; C6 on C5 axial; C16 on N15 equatorial; C21 on C20 equatorial | 11.4